## Computed electron affinities of radicals (gas phase, 298.15 K, ±0.6 kcal/mol)

radical: anion, electron affinity (kcal/mol)
CN(CCc1ccccc1)C(=O)[CH]F: CN(CCc1ccccc1)C(=O)[CH-]F, 36.2
CN(CCc1ccccc1)C(=O)[CH]N: CN(CCc1ccccc1)C(=O)[CH-]N, 23.3
CN(CCc1ccccc1)C(=O)C[NH]: CN(CCc1ccccc1)C(=O)C[NH-], 32.2
CN(CCc1ccccc1)C(=O)[CH]O: CN(CCc1ccccc1)C(=O)[CH-]O, 28.3
CN(CCc1ccccc1)C(=O)C[O]: CN(CCc1ccccc1)C(=O)C[O-], 60.0
CN(CCc1ccccc1)C(=O)[CH]S: CN(CCc1ccccc1)C(=O)[CH-]S, 36.9
CN(CCc1ccccc1)C(=O)C[S]: CN(CCc1ccccc1)C(=O)C[S-], 60.2